## Effects of one substituent (calculated, gas phase, 298.15 K, from a machine-learned potential, ±0.5 kcal/mol)

### Bond dissociation enthalpy

substituent: molecule; product; bond dissociation enthalpy (kcal/mol)
phenyl: O=NOCCCCc1ccccc1; [CH2]CON=O + [CH2]Cc1ccccc1; 91.0
bromo: O=NOCCCCBr; [CH2]CON=O + [CH2]CBr; 88.4
H: CCCCON=O; [CH2]C + [CH2]CON=O; 89.9
acetamido: CC(=O)NCCCCON=O; [CH2]CNC(C)=O + [CH2]CON=O; 92.4
formyl: O=CCCCCON=O; [CH2]CC=O + [CH2]CON=O; 90.5

substituent: molecule; product; bond dissociation enthalpy (kcal/mol)
chloro: ClCc1cccc(CCl)c1; Cl[CH]c1cccc(CCl)c1 + [H]; 86.4
methyl: CCc1cccc(CCl)c1; C[CH]c1cccc(CCl)c1 + [H]; 87.5
acetyl: CC(=O)Cc1cccc(CCl)c1; CC(=O)[CH]c1cccc(CCl)c1 + [H]; 83.9
cyclobutyl: ClCc1cccc(CC2CCC2)c1; ClCc1cccc([CH]C2CCC2)c1 + [H]; 88.0
carboxy: O=C(O)Cc1cccc(CCl)c1; O=C(O)[CH]c1cccc(CCl)c1 + [H]; 84.2

### Deprotonation enthalpy

substituent: molecule; product; deprotonation enthalpy (kcal/mol)
carboxy: CC(CC(=O)O)CC(C)(C)C; CC([CH-]C(=O)O)CC(C)(C)C; 364.2
nitro: CC(C[N+](=O)[O-])CC(C)(C)C; CC([CH-][N+](=O)[O-])CC(C)(C)C; 354.1
formyl: CC(CC=O)CC(C)(C)C; CC([CH-]C=O)CC(C)(C)C; 359.0
methylsulfonyl: CC(CC(C)(C)C)CS(C)(=O)=O; CC([CH-]S(C)(=O)=O)CC(C)(C)C; 364.7
acetyl: CC(=O)CC(C)CC(C)(C)C; CC(=O)[CH-]C(C)CC(C)(C)C; 363.7